Enthalpies of isomers (computed, gas phase, 298.15 K):

**C9H10O3S (±0.2 kcal/mol)**

isomer,ΔH relative to the lowest isomer listed (kcal/mol)
CS(=O)(=O)c1cccc(/C=C\O)c1,0.0
CS(=O)(=O)c1cccc(/C=C/O)c1,0.2

**C14H21NS (±0.7 kcal/mol)**

isomer,ΔH relative to the lowest isomer listed (kcal/mol)
c1nc2c(s1)[C@@H](CCC1CCCC1)CCC2,0.0
CS[C@@H]1CC[C@@H](Cc2ccccc2)CNC1,13.6

**C7H10F3NO2 (±0.2 kcal/mol)**

isomer,ΔH relative to the lowest isomer listed (kcal/mol)
NC(=O)[C@@H]1CCC[C@H](C(F)(F)F)O1,0.0
NC(=O)[C@@H]1CCC[C@@H](C(F)(F)F)O1,1.2

**C14H20NP (±0.3 kcal/mol)**

isomer,ΔH relative to the lowest isomer listed (kcal/mol)
CC[C@@H]1CCc2cnc3c(c21)C[C@H]3P(C)C,0.0
CC[C@@H]1CCc2cnc3c(c21)C[C@@H]3P(C)C,0.1

**C6H11NO (±0.18 kcal/mol)**

isomer,ΔH relative to the lowest isomer listed (kcal/mol)
CC(=O)/C=C/N(C)C,0.0
CC(=O)/C=C\N(C)C,5.2

**C11H19N3 (±0.2 kcal/mol)**

isomer,ΔH relative to the lowest isomer listed (kcal/mol)
C[C@@H]([C@H]1CCCCNC1)n1cccn1,0.0
C[C@@H]([C@@H]1CCCCNC1)n1cccn1,1.3